## Enthalpies of isomers, calculated (isolated molecules, 298.15 K)

### C6H8O3S (±0.02 eV)

isomer: enthalpy above the lowest of these (eV)
C#CCC(=O)CS(C)(=O)=O: 1.957
O=S1(=O)CCC=C1[C@@H]1CO1: 1.899
C[S@@](=O)C=C=CCC(=O)O: 1.619
O=C(/C=C\S)OC[C@@H]1CO1: 1.360
CSC(=O)/C=C\[C@@H](O)C=O: 0.599
CC(=O)CC(=S)OC(C)=O: 0.000

### C10H20N2 (±0.01 eV)

CN(C)[C@@H]1C=CCC[C@@H]1N(C)C: 0.141
CN(C)[C@@H]1C=CCC[C@H]1N(C)C: 0.000

### C12H15BO4 (±0.012 eV)

C=C(CO/C=C/B(O)O)c1ccc(OC)cc1: 0.061
C=C(CO/C=C\B(O)O)c1ccc(OC)cc1: 0.000

### C7H12O2S (±0.009 eV)

CC[C@@H]1C[C@H](SC)C(=O)O1: 0.052
CC[C@@H]1C[C@@H](SC)C(=O)O1: 0.000

### C5H10O4S (±0.009 eV)

C[S@@](=O)CC(O)(O)[C@@H]1CO1: 0.002
C[S@@](=O)CC(O)(O)[C@H]1CO1: 0.000

### C11H13N7O (±0.04 eV)

N#C[C@@H](C=O)N(CN)c1nc(NN)ccc1C#CN: 2.799
O=C(Nc1cncnn1)N[C@@H]1CCc2c[nH]nc2C1: 0.000

### C13H13FO (±0.011 eV)

CC(=O)C/C=C\C=C/c1ccc(F)cc1: 0.135
CC(=O)C/C=C/C=C\c1ccc(F)cc1: 0.099
CC(=O)C/C=C\C=C\c1ccc(F)cc1: 0.016
CC(=O)C/C=C/C=C/c1ccc(F)cc1: 0.000

### C13H22ClN3O2P2 (±0.013 eV)

CP(C)[C@@H]1[C@@H](/N=C\c2nonc2Cl)C[C@@H](O)C[C@H]1P(C)C: 0.184
CP(C)[C@@H]1[C@@H](/N=C\c2nonc2Cl)C[C@H](O)C[C@@H]1P(C)C: 0.099
CP(C)[C@@H]1[C@@H](/N=C/c2nonc2Cl)C[C@@H](O)C[C@H]1P(C)C: 0.021
CP(C)[C@@H]1[C@@H](/N=C\c2nonc2Cl)C[C@@H](O)C[C@@H]1P(C)C: 0.000